Calculated conformers (isolated molecules, atoms numbered as in the SMILES, hydrogens last, machine-learned potential, ±0.4 kJ/mol):

**CC(C)(CNN)c1ccn[nH]1**

{"conformer": "1", "shape": "C1-C2-C4-N5 -55°; C2-C4-N5-N6 -180°; C4-N5-N6-H21 -33°; C1-C2-C7-C8 -95°", "energy_above_the_lowest_kj_per_mol": 0.0}
{"conformer": "2", "shape": "C1-C2-C4-N5 -174°; C2-C4-N5-N6 -177°; C4-N5-N6-H21 -83°; C1-C2-C7-C8 27°", "energy_above_the_lowest_kj_per_mol": 4.1}
{"conformer": "3", "shape": "C1-C2-C4-N5 175°; C2-C4-N5-N6 -94°; C4-N5-N6-H21 -31°; C1-C2-C7-C8 -18°", "energy_above_the_lowest_kj_per_mol": 4.4}
{"conformer": "4", "shape": "C1-C2-C4-N5 176°; C2-C4-N5-N6 -92°; C4-N5-N6-H21 156°; C1-C2-C7-C8 -15°", "energy_above_the_lowest_kj_per_mol": 6.6}
{"conformer": "5", "shape": "C1-C2-C4-N5 66°; C2-C4-N5-N6 -174°; C4-N5-N6-H21 158°; C1-C2-C7-C8 155°", "energy_above_the_lowest_kj_per_mol": 9.4}

**CC(C)(CNN)n1cccc1**

{"conformer": "1", "shape": "C1-C2-C4-N5 176°; C2-C4-N5-N6 -91°; C4-N5-N6-H21 84°; C1-C2-N7-C8 -49°", "energy_above_the_lowest_kj_per_mol": 0.0}
{"conformer": "2", "shape": "C1-C2-C4-N5 -177°; C2-C4-N5-N6 175°; C4-N5-N6-H21 -33°; C1-C2-N7-C8 -129°", "energy_above_the_lowest_kj_per_mol": 4.1}
{"conformer": "3", "shape": "C1-C2-C4-N5 -176°; C2-C4-N5-N6 178°; C4-N5-N6-H21 157°; C1-C2-N7-C8 59°", "energy_above_the_lowest_kj_per_mol": 4.3}
{"conformer": "4", "shape": "C1-C2-C4-N5 178°; C2-C4-N5-N6 74°; C4-N5-N6-H21 -36°; C1-C2-N7-C8 54°", "energy_above_the_lowest_kj_per_mol": 9.1}
{"conformer": "5", "shape": "C1-C2-C4-N5 -58°; C2-C4-N5-N6 -177°; C4-N5-N6-H21 -31°; C1-C2-N7-C8 169°", "energy_above_the_lowest_kj_per_mol": 11.5}

**CC(C)(CNO)[C@]1(C#N)CCC[C@H]2CCCN[C@H]2N1**

{"conformer": "1", "shape": "C1-C2-C4-N5 160°; C2-C4-N5-O6 79°; C4-N5-O6-H29 -118°; C1-C2-C7-C8 171°; hydrogen bond O6-H···N9 2.19 Å", "energy_above_the_lowest_kj_per_mol": 0.0}
{"conformer": "2", "shape": "C1-C2-C4-N5 54°; C2-C4-N5-O6 98°; C4-N5-O6-H29 -79°; C1-C2-C7-C8 -178°; hydrogen bond O6-H···N19 1.84 Å", "energy_above_the_lowest_kj_per_mol": 2.2}
{"conformer": "3", "shape": "C1-C2-C4-N5 82°; C2-C4-N5-O6 -78°; C4-N5-O6-H29 118°; C1-C2-C7-C8 -52°; hydrogen bond O6-H···N9 2.21 Å", "energy_above_the_lowest_kj_per_mol": 3.0}
{"conformer": "4", "shape": "C1-C2-C4-N5 -176°; C2-C4-N5-O6 -92°; C4-N5-O6-H29 122°; C1-C2-C7-C8 168°; hydrogen bond N19-H···O6 2.28 Å", "energy_above_the_lowest_kj_per_mol": 4.4}
{"conformer": "5", "shape": "C1-C2-C4-N5 -51°; C2-C4-N5-O6 96°; C4-N5-O6-H29 -127°; C1-C2-C7-C8 -173°", "energy_above_the_lowest_kj_per_mol": 7.2}

**CC(C)(CNO)[C@]1(C#N)CCC[C@H]2CCCN[C@@H]2N1**

{"conformer": "1", "shape": "C1-C2-C4-N5 84°; C2-C4-N5-O6 -79°; C4-N5-O6-H29 120°; C1-C2-C7-C8 -57°; C12 on C13 equatorial; N19 on C18 equatorial; hydrogen bond O6-H···N9 2.21 Å", "energy_above_the_lowest_kj_per_mol": 0.0}
{"conformer": "2", "shape": "C1-C2-C4-N5 166°; C2-C4-N5-O6 168°; C4-N5-O6-H29 126°; C1-C2-C7-C8 165°; C12 on C13 equatorial; N19 on C18 equatorial", "energy_above_the_lowest_kj_per_mol": 1.6}
{"conformer": "3", "shape": "C1-C2-C4-N5 -78°; C2-C4-N5-O6 59°; C4-N5-O6-H29 126°; C1-C2-C7-C8 54°; C12 on C13 equatorial; N19 on C18 equatorial", "energy_above_the_lowest_kj_per_mol": 8.3}
{"conformer": "4", "shape": "C1-C2-C4-N5 -54°; C2-C4-N5-O6 -174°; C4-N5-O6-H29 125°; C1-C2-C7-C8 -65°; C12 on C13 equatorial; N19 on C18 equatorial", "energy_above_the_lowest_kj_per_mol": 9.6}
{"conformer": "5", "shape": "C1-C2-C4-N5 -174°; C2-C4-N5-O6 173°; C4-N5-O6-H29 120°; C1-C2-C7-C8 -70°; C12 on C13 equatorial; N19 on C18 equatorial", "energy_above_the_lowest_kj_per_mol": 10.2}

**CC(C)(CNO)[C@]1(C#N)CCC[C@@H]2CCCN[C@H]2N1**

{"conformer": "1", "shape": "C1-C2-C4-N5 -176°; C2-C4-N5-O6 110°; C4-N5-O6-H29 -113°; C1-C2-C7-C8 63°; C12 on C13 equatorial; N19 on C18 equatorial; hydrogen bond O6-H···N17 1.96 Å", "energy_above_the_lowest_kj_per_mol": 0.0}
{"conformer": "2", "shape": "C1-C2-C4-N5 -53°; C2-C4-N5-O6 -175°; C4-N5-O6-H29 -125°; C1-C2-C7-C8 -63°; C12 on C13 equatorial; N19 on C18 equatorial; hydrogen bond N5-H···N19 2.20 Å", "energy_above_the_lowest_kj_per_mol": 12.5}
{"conformer": "3", "shape": "C1-C2-C4-N5 -63°; C2-C4-N5-O6 -92°; C4-N5-O6-H29 117°; C1-C2-C7-C8 49°; C12 on C13 equatorial; N19 on C18 equatorial", "energy_above_the_lowest_kj_per_mol": 16.2}
{"conformer": "4", "shape": "C1-C2-C4-N5 -170°; C2-C4-N5-O6 -75°; C4-N5-O6-H29 114°; C1-C2-C7-C8 60°; hydrogen bond O6-H···N17 2.04 Å", "energy_above_the_lowest_kj_per_mol": 16.8}

**CC(C)(CNO)[C@]1(C#N)CCC[C@@H]2CCCN[C@@H]2N1**

{"conformer": "1", "shape": "C1-C2-C4-N5 82°; C2-C4-N5-O6 -56°; C4-N5-O6-H29 -127°; C1-C2-C7-C8 -166°; C12 on C13 equatorial; N19 on C18 axial; hydrogen bond N19-H···O6 1.98 Å", "energy_above_the_lowest_kj_per_mol": 0.0}
{"conformer": "2", "shape": "C1-C2-C4-N5 174°; C2-C4-N5-O6 -89°; C4-N5-O6-H29 -126°; C1-C2-C7-C8 171°; C12 on C13 equatorial; N19 on C18 axial; hydrogen bond N19-H···O6 2.14 Å", "energy_above_the_lowest_kj_per_mol": 2.9}
{"conformer": "3", "shape": "C1-C2-C4-N5 47°; C2-C4-N5-O6 -94°; C4-N5-O6-H29 127°; C1-C2-C7-C8 -61°; C12 on C13 axial; N19 on C18 equatorial", "energy_above_the_lowest_kj_per_mol": 7.2}
{"conformer": "4", "shape": "C1-C2-C4-N5 -170°; C2-C4-N5-O6 -175°; C4-N5-O6-H29 126°; C1-C2-C7-C8 -43°; C12 on C13 axial; N19 on C18 equatorial", "energy_above_the_lowest_kj_per_mol": 8.6}
{"conformer": "5", "shape": "C1-C2-C4-N5 34°; C2-C4-N5-O6 57°; C4-N5-O6-H29 126°; C1-C2-C7-C8 -61°; C12 on C13 axial; N19 on C18 equatorial", "energy_above_the_lowest_kj_per_mol": 9.7}